Computed effects of one substituent (isolated molecules, 298.15 K, ±0.02 eV)

**Bond dissociation enthalpy**

| substituent | molecule | product | bond dissociation enthalpy (eV) |
| --- | --- | --- | --- |
| phenyl | Fc1cccc(Cc2ccccc2)c1 | Fc1c[c]ccc1 + [CH2]c1ccccc1 | 3.941 |
| amino | NCc1cccc(F)c1 | [CH2]N + Fc1c[c]ccc1 | 4.147 |
| hydroxy | OCc1cccc(F)c1 | [CH2]O + Fc1c[c]ccc1 | 4.300 |
| carbamoyl | NC(=O)Cc1cccc(F)c1 | [CH2]C(N)=O + Fc1c[c]ccc1 | 4.333 |
| chloromethyl | Fc1cccc(CCCl)c1 | Fc1c[c]ccc1 + [CH2]CCl | 4.456 |
| ethyl | CCCc1cccc(F)c1 | [CH2]CC + Fc1c[c]ccc1 | 4.474 |
| fluoro | FCc1cccc(F)c1 | [CH2]F + Fc1c[c]ccc1 | 4.485 |
| H | Cc1cccc(F)c1 | [CH3] + Fc1c[c]ccc1 | 4.491 |
| propargyl | C#CCCc1cccc(F)c1 | C#CC[CH2] + Fc1c[c]ccc1 | 4.504 |
| 2-hydroxyethyl | OCCCc1cccc(F)c1 | [CH2]CCO + Fc1c[c]ccc1 | 4.508 |
| hydroxymethyl | OCCc1cccc(F)c1 | [CH2]CO + Fc1c[c]ccc1 | 4.523 |
| benzyl | Fc1cccc(CCc2ccccc2)c1 | Fc1c[c]ccc1 + [CH2]Cc1ccccc1 | 4.530 |
| methylsulfonyl | CS(=O)(=O)Cc1cccc(F)c1 | [CH2]S(C)(=O)=O + Fc1c[c]ccc1 | 4.617 |

**Imine formation with methylamine with CN**

| substituent | molecule | product | reaction enthalpy (eV) |
| --- | --- | --- | --- |
| nitro | O=C(CN[N+](=O)[O-])C[N+](=O)[O-] | CN=C(CN[N+](=O)[O-])C[N+](=O)[O-] + O | -0.184 |
| methylsulfonyl | CS(=O)(=O)CC(=O)CN[N+](=O)[O-] | CN=C(CN[N+](=O)[O-])CS(C)(=O)=O + O | -0.106 |
| dimethylamino | CN(C)CC(=O)CN[N+](=O)[O-] | CN=C(CN[N+](=O)[O-])CN(C)C + O | -0.100 |
| H | CC(=O)CN[N+](=O)[O-] | CN=C(C)CN[N+](=O)[O-] + O | -0.086 |
| acetoxy | CC(=O)OCC(=O)CN[N+](=O)[O-] | CN=C(CN[N+](=O)[O-])COC(C)=O + O | -0.074 |
| methylthio | CSCC(=O)CN[N+](=O)[O-] | CN=C(CN[N+](=O)[O-])CSC + O | -0.073 |
| ethynyl | C#CCC(=O)CN[N+](=O)[O-] | C#CCC(CN[N+](=O)[O-])=NC + O | -0.071 |
| tert-butyl | CC(C)(C)CC(=O)CN[N+](=O)[O-] | CN=C(CN[N+](=O)[O-])CC(C)(C)C + O | -0.056 |